# Reaction enthalpies from bond strengths (calculated, isolated molecules, 298.15 K, bond dissociation enthalpies in kJ/mol, ±2 kJ/mol)

COCPC(C)C + chloromethane (CCl) → methane (C) + COCPC(C)(C)Cl
Broken: H-C in COCPC(C)C 394.6, C-Cl in chloromethane (CCl) 349.7
Formed: H-C in methane (C) 438.0, C-Cl in COCPC(C)(C)Cl 334.4
ΔH = 744.3 - 772.4 = -28.1 kJ/mol

C[Si](C)(C)CC(N)O + methane (C) → CC(N)C[Si](C)(C)C + water (O)
Broken: C-O in C[Si](C)(C)CC(N)O 392.6, C-H in methane (C) 438.0
Formed: C-C in CC(N)C[Si](C)(C)C 343.6, O-H in water (O) 496.4
ΔH = 830.6 - 840.0 = -9.4 kJ/mol

NCc1ccncc1Cl + bromine (BrBr) → Clc1cnccc1CBr + NBr
Broken: C-N in NCc1ccncc1Cl 311.0, Br-Br in bromine (BrBr) 192.5
Formed: C-Br in Clc1cnccc1CBr 242.6, N-Br in NBr 217.8
ΔH = 503.5 - 460.4 = 43.1 kJ/mol